Calculated conformers (gas phase, atoms numbered as in the SMILES, hydrogens last, from a machine-learned potential, ±0.4 kJ/mol)

CC(C)C[C@@H]1C[C@@H](CS[C@@H]2[C@@H]3CCN[C@H](C(F)(F)F)C[C@@H]32)ON1:

conformer,shape,relative energy (kJ/mol)
1,C1-C2-C4-C5 178°; C2-C4-C5-C6 -62°; C6-C7-C8-S9 -177°; C7-C8-S9-C10 -77°; C8-S9-C10-C11 -74°,0.0
2,C1-C2-C4-C5 -176°; C2-C4-C5-C6 -84°; C6-C7-C8-S9 -65°; C7-C8-S9-C10 -68°; C8-S9-C10-C11 -71°,4.4
3,C1-C2-C4-C5 60°; C2-C4-C5-C6 176°; C6-C7-C8-S9 180°; C7-C8-S9-C10 71°; C8-S9-C10-C11 145°,6.9
4,C1-C2-C4-C5 165°; C2-C4-C5-C6 -172°; C6-C7-C8-S9 177°; C7-C8-S9-C10 69°; C8-S9-C10-C11 -91°,6.9
5,C1-C2-C4-C5 178°; C2-C4-C5-C6 -67°; C6-C7-C8-S9 -77°; C7-C8-S9-C10 73°; C8-S9-C10-C11 141°,6.9

CC(C)C[C@@H]1CCC[C@@H](N)C1:

conformer,shape,relative energy (kJ/mol)
1,C1-C2-C4-C5 -180°; C2-C4-C5-C6 -179°; C8-C9-N10-H29 -61°; C4 on C5 equatorial; N10 on C9 axial,0.0
2,C1-C2-C4-C5 -58°; C2-C4-C5-C6 -58°; C8-C9-N10-H29 60°; C4 on C5 equatorial; N10 on C9 axial,2.8
3,C1-C2-C4-C5 -58°; C2-C4-C5-C6 -139°; C8-C9-N10-H29 -61°; C4 on C5 equatorial; N10 on C9 axial,8.0
4,C1-C2-C4-C5 141°; C2-C4-C5-C6 -176°; C8-C9-N10-H29 -178°; C4 on C5 equatorial; N10 on C9 axial,12.0
5,C1-C2-C4-C5 43°; C2-C4-C5-C6 -175°; C8-C9-N10-H29 -60°; C4 on C5 equatorial; N10 on C9 axial,13.1

CC(C)C[C@@H]1Cc2oncc2[C@@H](CCC[C@H]2CCCCCS2)C1:

conformer,shape,relative energy (kJ/mol)
1,C1-C2-C4-C5 58°; C2-C4-C5-C6 178°; C11-C12-C13-C14 57°; C12-C13-C14-C15 -175°; C13-C14-C15-C16 -57°,0.0
2,C1-C2-C4-C5 -59°; C2-C4-C5-C6 -55°; C11-C12-C13-C14 -70°; C12-C13-C14-C15 173°; C13-C14-C15-C16 -62°,4.2
3,C1-C2-C4-C5 92°; C2-C4-C5-C6 -60°; C11-C12-C13-C14 -59°; C12-C13-C14-C15 -58°; C13-C14-C15-C16 -55°,12.0
4,C1-C2-C4-C5 180°; C2-C4-C5-C6 177°; C11-C12-C13-C14 -67°; C12-C13-C14-C15 -168°; C13-C14-C15-C16 -179°,14.2
5,C1-C2-C4-C5 179°; C2-C4-C5-C6 -58°; C11-C12-C13-C14 62°; C12-C13-C14-C15 90°; C13-C14-C15-C16 76°,14.4